# Bond strengths of CC(=O)Nc1cscc1-c1ccccc1 (calculated, gas phase, 298.15 K, ±0.03 eV)

bond: radicals formed; bond dissociation enthalpy (eV)
C-N: C[C]=O + [NH]c1cscc1-c1ccccc1; 3.593
C-C: [CH3] + O=[C]Nc1cscc1-c1ccccc1; 3.853
N-H: CC(=O)[N]c1cscc1-c1ccccc1 + [H]; 4.129
C-H: [CH2]C(=O)Nc1cscc1-c1ccccc1 + [H]; 4.236
C-N: CC([NH])=O + [c]1cscc1-c1ccccc1; 4.872
C-H: CC(=O)Nc1cscc1-c1c[c]ccc1 + [H]; 4.884
C-H: CC(=O)Nc1cscc1-c1cc[c]cc1 + [H]; 4.900
C-H: CC(=O)Nc1cscc1-c1[c]cccc1 + [H]; 4.915
C-H: CC(=O)Nc1cs[c]c1-c1ccccc1 + [H]; 5.120
C-H: CC(=O)Nc1[c]scc1-c1ccccc1 + [H]; 5.132
C-C: CC(=O)Nc1[c]csc1 + [c]1ccccc1; 5.267